Geometry (computed, isolated molecules, Å, at the energy minimum)

29
C10H16O2S
H -0.5825 -3.8122 2.0011
H 0.2593 2.2825 -0.8132
S 1.6571 0.6799 0.2081
H -1.5367 -3.3658 3.4046
O -1.8298 0.7939 -0.7357
C -0.9810 -0.1370 -1.3816
H 0.3546 -1.5461 3.2426
C 0.1123 0.6010 -2.1253
H 0.3141 2.2262 1.5057
C -0.0100 -1.1538 2.2900
O -2.2482 -1.1953 1.4470
C -1.3417 -1.8085 1.9715
H -2.1565 0.3693 0.0651
C 2.0457 2.2440 -1.9595
C -0.1024 0.3344 2.2983
H 2.5848 2.9679 -1.3594
C -1.4696 -3.2655 2.3203
H -0.7625 0.7751 3.0359
H 0.6980 -1.4925 1.5272
C 2.4151 2.0451 -3.2243
H -2.3598 -3.6840 1.8621
H 3.2337 2.6066 -3.6500
H -0.5276 -0.8107 -0.6509
H -0.3348 1.1968 -2.9253
H -1.5494 -0.7469 -2.0904
H 1.9181 1.3333 -3.8673
C 0.9304 1.5390 -1.2468
C 0.5013 1.1612 1.4421
H 0.7679 -0.1380 -2.5920

Structure: C=C[C@@H](CCO)S/C=C\CC(C)=O

32
C13H16O2S
C 1.5260 3.5163 -1.3599
C 0.9029 2.1374 -1.5772
H 0.8312 4.2975 -1.6773
C 1.1311 0.7500 -3.6377
H -2.8466 -5.3023 2.4992
C 0.6836 1.8456 -3.0248
C -1.0592 0.3467 -0.8629
C -0.9991 -4.4069 3.1329
C -2.3782 -3.5707 1.3380
H -1.1848 -0.0654 -1.8555
H 1.5463 1.3715 -1.1385
H -0.8185 -5.1319 3.9128
O -1.7524 -1.6687 0.1087
C -1.2728 -0.3986 0.2223
C -1.4671 -2.5404 1.1343
O 0.9433 4.1509 0.9545
H 0.4028 -1.6564 1.7189
S -0.7064 2.0520 -0.6982
H -1.1465 -0.0223 1.2305
H 0.9468 0.5780 -4.6880
H 2.3978 3.5733 -2.0169
H 0.1080 2.5838 -3.5734
H 2.6595 4.6534 0.0559
H -3.2588 -3.6221 0.7144
H 0.7981 -3.3010 3.5176
C 1.9853 3.7991 0.0642
C -0.0946 -3.3769 2.9133
C -2.1383 -4.5025 2.3372
H 1.6969 0.0002 -3.1001
H 2.5494 2.9392 0.4440
H 0.3316 3.4100 1.0039
C -0.3173 -2.4392 1.9076

Structure: C=C[C@@H](CCO)S/C=C/Oc1ccccc1

32
C13H16O2S
H -1.6303 -5.5480 -0.8636
C -2.0229 2.3524 0.5757
C -0.7504 2.9635 1.1516
H 3.5609 2.6858 2.3142
H 2.0569 -1.1189 -1.3712
C 2.6734 2.2053 1.9289
C -1.2454 -4.5393 -0.8322
H -0.7658 2.8883 2.2407
H 0.7532 -2.4329 -2.5908
C -1.1262 -2.3825 0.2437
H -0.7161 4.0271 0.8985
H -0.1010 -4.7464 -2.6350
H -1.4103 -1.6945 1.0280
H -2.2990 -4.0156 0.9659
H 0.4764 1.2178 0.9638
S 0.5805 2.3047 -1.1611
C -1.6203 -3.6780 0.1959
O 0.1661 -0.6427 -0.6562
C -0.2548 -1.9548 -0.7510
H -2.1413 2.6453 -0.4696
H -2.8855 2.7234 1.1263
C -0.3835 -4.0906 -1.8239
O -2.0465 0.9402 0.6936
H 1.8988 3.9424 1.0375
C 1.6828 0.9691 -1.4531
H 2.5498 1.1485 2.1266
H 2.6697 1.1827 -1.8349
C 0.5228 2.2679 0.6785
C 1.7599 2.8850 1.2362
C 1.3631 -0.3043 -1.2088
C 0.1136 -2.7896 -1.7970
H -1.4287 0.5888 0.0430

Structure: C=C[C@@H](CCO)S/C=C\Oc1ccccc1

29
C9H17OPS
H 4.7630 0.7261 -2.3520
H 0.7109 -2.4449 -2.7754
C -3.8890 -1.0607 2.4788
S -0.2428 1.4050 -0.4114
C 0.6859 -0.4061 -2.2387
C 3.0254 1.4432 -2.8740
H 1.8871 0.3236 -0.6385
C 1.1553 0.6982 -1.3526
H -0.0290 -0.1277 -3.0066
C -1.7016 -0.9299 4.1933
C -0.7441 0.0201 0.5241
H 3.3992 2.2887 -3.4571
C 1.0812 -1.6732 -2.1163
C -1.5175 0.1001 1.6148
H 2.8088 0.6188 -3.5584
H -1.8273 1.0740 1.9899
H -2.1530 -1.6574 4.8680
H -4.2900 -1.1631 1.4719
P -2.0803 -1.3992 2.4557
H -0.6240 -0.9455 4.3476
O 3.9807 1.0434 -1.8995
H 2.0071 2.6711 -1.4564
H -4.3852 -1.7884 3.1208
H -2.0824 0.0629 4.4385
H -4.1070 -0.0574 2.8483
H -0.4280 -0.9441 0.1396
H 1.7881 -1.9641 -1.3500
H 1.0406 2.2312 -2.8638
C 1.7681 1.8554 -2.1403

Structure: C=C[C@@H](CCO)S/C=C/P(C)C

23
C7H11NO3S
H -1.1797 0.4027 -2.4756
H -2.4325 0.3514 -1.2408
H 1.3997 0.5246 1.3426
H -0.5289 -1.9011 -3.3806
O 3.1438 1.1889 2.7912
C -0.9429 -0.6713 0.7847
C -0.4572 -0.1246 -0.5147
C -0.3615 -1.6909 1.4156
H -2.6922 -1.5605 -2.7376
H -2.2056 -2.1464 -1.1470
C 1.2672 1.4894 0.8676
H 0.5065 -2.1846 0.9985
O 3.6777 3.2864 2.6128
C -1.8760 -1.5740 -2.0119
C -1.5313 -0.1514 -1.6010
H 0.4125 -0.6834 -0.8584
H -0.7430 -2.0605 2.3560
N 3.0189 2.3018 2.2968
H -1.8130 -0.1840 1.2126
S 0.0385 1.6281 -0.3368
O -0.7517 -2.2720 -2.5248
H 2.0172 3.5215 0.8919
C 2.0333 2.5097 1.2587

Structure: C=C[C@@H](CCO)S/C=C/[N+](=O)[O-]

22
C9H11ClS
C -0.5546 -0.2836 -1.9324
H 2.0353 2.2771 1.0990
H 1.1177 -4.3117 -3.3587
H -1.0871 0.2392 -2.7149
C -0.2187 -1.6478 -2.1453
C 0.0836 -2.8074 -2.3097
H -0.4760 1.4370 -0.7086
C 0.4536 -4.2046 -2.5027
S 0.6886 -0.3296 0.4806
H -0.4287 -4.8174 -2.6782
Cl -1.1801 1.8183 3.7922
C 0.9782 2.2593 1.3349
C -0.9693 0.8879 2.2779
H -1.2593 -0.1337 2.4977
C 0.2491 3.3617 1.1692
H 0.9663 -4.5883 -1.6229
H -0.8046 3.4009 1.4062
C -0.2245 0.3904 -0.8169
H 0.7074 4.2722 0.8122
H -1.6562 1.3022 1.5447
C 0.4660 0.9291 1.7913
H 1.1132 0.5490 2.5844

Structure: C=C[C@@H](CCl)S/C=C\C#CC